Calculated bond dissociation enthalpy by substituent (isolated molecules, 298.15 K, from a machine-learned potential, ±3 kJ/mol)

substituent: molecule | product | bond dissociation enthalpy (kJ/mol)
tert-butyl: CC(C)(C)CCCCCF | CC(C)(C)CC[CH]CCF + [H] | 412.0
acetyl: CC(=O)CCCCCF | CC(=O)CC[CH]CCF + [H] | 414.0
carbamoyl: NC(=O)CCCCCF | NC(=O)CC[CH]CCF + [H] | 414.6
cyclopropyl: FCCCCCC1CC1 | FCC[CH]CCC1CC1 + [H] | 414.9
methoxy: COCCCCCF | COCC[CH]CCF + [H] | 415.0
bromo: FCCCCCBr | FCC[CH]CCBr + [H] | 415.4
acetoxy: CC(=O)OCCCCCF | CC(=O)OCC[CH]CCF + [H] | 415.9
fluoro: FCCCCCF | FCC[CH]CCF + [H] | 415.9

4-fluorophenyl: COC(=O)C(c1ccccc1)c1ccc(F)cc1 | COC(=O)C(c1c[c]ccc1)c1ccc(F)cc1 + [H] | 471.2
H: COC(=O)Cc1ccccc1 | COC(=O)Cc1c[c]ccc1 + [H] | 471.4
2-thienyl: COC(=O)C(c1ccccc1)c1cccs1 | COC(=O)C(c1c[c]ccc1)c1cccs1 + [H] | 471.6
acetamido: COC(=O)C(NC(C)=O)c1ccccc1 | COC(=O)C(NC(C)=O)c1c[c]ccc1 + [H] | 471.8
acetoxy: COC(=O)C(OC(C)=O)c1ccccc1 | COC(=O)C(OC(C)=O)c1c[c]ccc1 + [H] | 472.1
carboxy: COC(=O)C(C(=O)O)c1ccccc1 | COC(=O)C(C(=O)O)c1c[c]ccc1 + [H] | 472.8

isopropyl: CC(C)C(NC(=O)c1ccccc1)C(C)C | CC(C)C(NC(=O)c1[c]cccc1)C(C)C + [H] | 462.3
fluoro: CC(C)C(F)NC(=O)c1ccccc1 | CC(C)C(F)NC(=O)c1[c]cccc1 + [H] | 463.0
methylthio: CSC(NC(=O)c1ccccc1)C(C)C | CSC(NC(=O)c1[c]cccc1)C(C)C + [H] | 463.1
bromo: CC(C)C(Br)NC(=O)c1ccccc1 | CC(C)C(Br)NC(=O)c1[c]cccc1 + [H] | 463.3
acetoxy: CC(=O)OC(NC(=O)c1ccccc1)C(C)C | CC(=O)OC(NC(=O)c1[c]cccc1)C(C)C + [H] | 464.1
nitro: CC(C)C(NC(=O)c1ccccc1)[N+](=O)[O-] | CC(C)C(NC(=O)c1[c]cccc1)[N+](=O)[O-] + [H] | 464.4
formyl: CC(C)C(C=O)NC(=O)c1ccccc1 | CC(C)C(C=O)NC(=O)c1[c]cccc1 + [H] | 465.3
acetamido: CC(=O)NC(NC(=O)c1ccccc1)C(C)C | CC(=O)NC(NC(=O)c1[c]cccc1)C(C)C + [H] | 465.5